**Computed geometry of C=C/C=C(\CC)C(=O)[S@](C)=O, C8H12O2S (gas phase, Å, at the energy minimum)**

23
C8H12O2S
C 1.1046 2.9276 -1.5743
C 1.1587 1.6050 -1.3609
C 0.6159 1.0123 -0.1562
C 0.6227 -0.3138 0.1213
C 1.1853 -1.3771 -0.7834
C 0.1303 -1.9209 -1.7454
C -0.0196 -0.8144 1.3395
O -0.1396 -1.9887 1.6095
S -0.6739 0.2776 2.7142
C -2.3681 -0.2845 2.4623
O -0.6747 1.7340 2.4279
H 0.6567 3.5887 -0.8445
H 1.5029 3.3692 -2.4757
H 1.6066 0.9620 -2.1069
H 0.1699 1.6916 0.5589
H 2.0300 -0.9741 -1.3400
H 1.5631 -2.1910 -0.1665
H 0.5441 -2.7131 -2.3674
H -0.7130 -2.3310 -1.1916
H -0.2426 -1.1313 -2.3975
H -2.9556 0.1733 3.2535
H -2.3961 -1.3677 2.5333
H -2.7077 0.0665 1.4900

Rotational constants (GHz): 1.156, 0.721, 0.492